Reaction energies, calculated (gas phase, 298.15 K, from a machine-learned potential, ±0.6 kcal/mol)

reaction: type; heat of reaction (kcal/mol)
- CC(N)c1snnc1S + ClCl → CC(N)(Cl)c1snnc1S + Cl: chlorination of a saturated carbon; -32.6
- CC(N)c1snnc1S + C → CC + NCc1snnc1S: exchange of groups with methane; 6.9
- CC(N)c1snnc1S + ClCl → NC(CCl)c1snnc1S + Cl: chlorination of a saturated carbon; -26.8
- CC(C=O)CC1CC1 + [H][H] → CC(C)CC(C)C=O: opening of the three-membered ring with hydrogen; -37.3
- CC(C=O)CC1CC1 + O → CC(CC1CC1)C(O)O: hydration of the carbonyl group; -6.9
- CC(C=O)CC1CC1 + ClCl → O=CC(CCl)CC1CC1 + Cl: chlorination of a saturated carbon; -28.0
- CC(C=O)CC1CC1 + CN → CN=CC(C)CC1CC1 + O: imine formation with methylamine; -4.7
- CC(C=O)CC1CC1 + [H][H] → CC(CO)CC1CC1: hydrogenation of the C=O bond; -16.7
- CC(C=O)CC1CC1 + C → CCC1CC1 + CCC=O: exchange of groups with methane; 3.6
- CC(C=O)CC1CC1 + [H][H] → CCCCC(C)C=O: opening of the three-membered ring with hydrogen; -35.9
- CC(C=O)CC1CC1 + NO → CC(C=NO)CC1CC1 + O: oxime formation; -13.0
- C=CC(SC)S(C)=O + O → CSC(C(C)O)S(C)=O: addition of water to the C=C bond; -15.5
- C=CC(SC)S(C)=O + O → CSC(CCO)S(C)=O: addition of water to the C=C bond; -10.1
- C=CC(SC)S(C)=O + C=CC=C → CSC(C1CC=CCC1)S(C)=O: Diels-Alder reaction with 1,3-butadiene; -39.6
- C=CC(SC)S(C)=O + Br → CSC(CCBr)S(C)=O: addition of hydrogen bromide to the C=C bond; -17.4
- C=CC(SC)S(C)=O + C → C=CC + CSCS(C)=O: exchange of groups with methane; 3.8
- C=CC(SC)S(C)=O + ClCl → C=CC(SCCl)S(C)=O + Cl: chlorination of a saturated carbon; -26.2
- C=CC(SC)S(C)=O + ClCl → C=CC(SC)S(=O)CCl + Cl: chlorination of a saturated carbon; -25.0
- C=CC(SC)S(C)=O + Br → CSC(C(C)Br)S(C)=O: addition of hydrogen bromide to the C=C bond; -18.2
- CC(=O)CC(=N)O + C → CC(=N)O + CC(C)=O: exchange of groups with methane; 1.3
- CC(=O)CC(=N)O + CO → COC(C)(O)CC(=N)O: addition of methanol to the carbonyl group; -9.3
- CC(=O)CC(=N)O + [H][H] → CC(=O)CC(N)O: hydrogenation of the C=N bond; -15.5
- CC(=O)CC(=N)O + O → CC(O)(O)CC(=N)O: hydration of the carbonyl group; -6.5
- CC(=O)CC(=N)O + [H][H] → CC(O)CC(=N)O: hydrogenation of the C=O bond; -14.9
- CC(=O)CC(=N)O + CN → CN=C(C)CC(=N)O + O: imine formation with methylamine; -2.3
- CC(=O)CC(=N)O + C#N → CC(O)(C#N)CC(=N)O: addition of hydrogen cyanide to the carbonyl group; -11.4
- CC(=O)CC(=N)O + NO → CC(CC(=N)O)=NO + O: oxime formation; -11.2
- CC(C=O)C=O + NO → CC(C=O)C=NO + O: oxime formation; -14.0
- CC(C=O)C=O + O → CC(C=O)C(O)O: hydration of the carbonyl group; -9.7
- CC(C=O)C=O + ClCl → O=CC(C=O)CCl + Cl: chlorination of a saturated carbon; -26.2
- CC(C=O)C=O + CO → COC(O)C(C)C=O: addition of methanol to the carbonyl group; -14.4
- CC(C=O)C=O + CN → CN=CC(C)C=O + O: imine formation with methylamine; -6.1
- CC(C=O)C=O + C → CC + O=CCC=O: exchange of groups with methane; 4.7
- CC(C=O)C=O + OO → CC(C=O)C(=O)O + O: oxidation of the C(=O)-H group with hydrogen peroxide; -88.7
- CC(C=O)C=O + ClCl → CC(Cl)(C=O)C=O + Cl: chlorination of a saturated carbon; -28.6
- C#CCC(C)O → C#CCC=C + O: loss of water; 14.2
- C#CCC(C)O → C#CC=CC + O: loss of water; 9.2
- C#CCC(C)O + ClCl → C#CC(Cl)C(C)O + Cl: chlorination of a saturated carbon; -26.2
- C#CCC(C)O → C#CCC(C)=O + [H][H]: loss of hydrogen from the alcohol; 16.4
- C#CCC(C)O + ClCl → C#CCC(O)CCl + Cl: chlorination of a saturated carbon; -28.1
- C#CCC(C)O + [H][H] → C=CCC(C)O: hydrogenation of the C#C bond to C=C; -39.9
- C#CCC(C)O + C → C#CCC + CCO: exchange of groups with methane; 8.0
- CN=C(CC(C)=O)OC + CO → CN=C(CC(C)(O)OC)OC: addition of methanol to the carbonyl group; -11.1
- CN=C(CC(C)=O)OC + ClCl → CN=C(CC(=O)CCl)OC + Cl: chlorination of a saturated carbon; -25.0
- CN=C(CC(C)=O)OC + CN → CN=C(C)CC(=NC)OC + O: imine formation with methylamine; -1.0
- CN=C(CC(C)=O)OC + [H][H] → CN=C(CC(C)O)OC: hydrogenation of the C=O bond; -15.3
- CN=C(CC(C)=O)OC + C → CC=O + CCC(=NC)OC: exchange of groups with methane; 9.0
- CN=C(CC(C)=O)OC + O → CN=C(CC(C)(O)O)OC: hydration of the carbonyl group; -7.6
- CN=C(CC(C)=O)OC + C#N → CN=C(CC(C)(O)C#N)OC: addition of hydrogen cyanide to the carbonyl group; -12.4
- CN=C(CC(C)=O)OC + NO → CN=C(CC(C)=NO)OC + O: oxime formation; -11.3
- c1cc2c(nn1)SCC2 + O[N+](=O)[O-] → O=[N+]([O-])c1cnnc2c1CCS2 + O: nitration of the aromatic ring with nitric acid; -26.0
- c1cc2c(nn1)SCC2 + ClCl → Clc1cc2c(nn1)SCC2 + Cl: chlorination of the aromatic ring; -29.0
- c1cc2c(nn1)SCC2 + ClCl → ClC1Cc2ccnnc2S1 + Cl: chlorination of a saturated carbon; -28.4
- c1cc2c(nn1)SCC2 + ClCl → Clc1cnnc2c1CCS2 + Cl: chlorination of the aromatic ring; -29.2
- c1cc2c(nn1)SCC2 + O[N+](=O)[O-] → O=[N+]([O-])c1cc2c(nn1)SCC2 + O: nitration of the aromatic ring with nitric acid; -26.2
- c1cc2c(nn1)SCC2 + ClCl → ClC1CSc2nnccc21 + Cl: chlorination of a saturated carbon; -28.2
- c1cc2c(nn1)SCC2 + OO → O=S1CCc2ccnnc21 + O: oxidation of the sulfur atom with hydrogen peroxide; -45.0
- BrC=C=CBr + Br → BrC=C(Br)CBr: addition of hydrogen bromide to the C=C bond; -29.8
- BrC=C=CBr + C=CC=C → BrC=C1CC=CCC1Br: Diels-Alder reaction with 1,3-butadiene; -58.8
- BrC=C=CBr + Br → BrC=CC(Br)Br: addition of hydrogen bromide to the C=C bond; -27.8
- BrC=C=CBr + Cl → ClC=C=CBr + Br: exchange of bromine for chlorine; 2.2
- BrC=C=CBr + Cl → ClC(Br)C=CBr: addition of hydrogen chloride to the C=C bond; -25.8
- BrC=C=CBr + Cl → ClC(=CBr)CBr: addition of hydrogen chloride to the C=C bond; -28.3
- BrC=C=CBr + BrBr → BrC=C(Br)C(Br)Br: addition of bromine to the C=C bond; -35.5
- BrC=C=CBr + [H][H] → BrC=CCBr: hydrogenation of the C=C bond; -44.8
- CC1CCN=N1 + ClCl → ClCC1CCN=N1 + Cl: chlorination of a saturated carbon; -27.7
- CC1CCN=N1 + ClCl → CC1N=NCC1Cl + Cl: chlorination of a saturated carbon; -28.7
- C=NCC(C)C + C → C=NCC + CCC: exchange of groups with methane; 4.4
- C=NCC(C)C + ClCl → C=NCC(C)(C)Cl + Cl: chlorination of a saturated carbon; -33.4
- C=NCC(C)C + [H][H] → CNCC(C)C: hydrogenation of the C=N bond; -23.0
- C=NCC(C)C + ClCl → C=NCC(C)CCl + Cl: chlorination of a saturated carbon; -29.9
- C=NCC(C)C + C → C=NC + CC(C)C: exchange of groups with methane; 4.1
- CC(=O)NCC(N)(O)S + ClCl → CC(=O)NC(Cl)C(N)(O)S + Cl: chlorination of a saturated carbon; -28.4
- CC(=O)NCC(N)(O)S + O → CC(=O)O + NCC(N)(O)S: hydrolysis of the C(=O)-N bond; 4.9
- CC(=O)NCC(N)(O)S → CC(=O)NC=C(N)S + O: loss of water; 13.1
- CC(=O)NCC(N)(O)S + C → CC + NC(O)(S)CNC=O: exchange of groups with methane; 9.8
- CC(=O)NCC(N)(O)S + ClCl → NC(O)(S)CNC(=O)CCl + Cl: chlorination of a saturated carbon; -26.1
- CC(=O)NCC(N)(O)S + C → CCNC(C)=O + NC(O)S: exchange of groups with methane; 10.3